Geometry of C1CCc2nsnc2CSC1, C7H10N2S2, computed (gas phase, Å, at the energy minimum):

Rotational constants (GHz): 1.302, 0.745, 0.550

21
C1CCc2nsnc2CSC1 C7H10N2S2
C -0.370 -1.555 0.888
C 1.106 -1.169 0.800
C 1.397 0.335 0.752
C 0.999 1.010 -0.524
N 1.884 1.197 -1.493
S 1.116 1.961 -2.707
N -0.362 2.081 -2.043
C -0.296 1.519 -0.847
C -1.500 1.390 0.018
S -2.467 -0.100 -0.369
C -1.166 -1.352 -0.412
H -0.424 -2.609 1.163
H -0.848 -1.007 1.704
H 1.559 -1.647 -0.071
H 1.617 -1.571 1.677
H 0.895 0.823 1.591
H 2.467 0.493 0.878
H -2.178 2.223 -0.154
H -1.216 1.379 1.069
H -1.715 -2.257 -0.670
H -0.499 -1.143 -1.250